**Reaction enthalpies from bond strengths, calculated (gas phase, 298.15 K, bond dissociation enthalpies in kJ/mol, ±2 kJ/mol)**

COCC(=O)Nc1cccc([N+](=O)[O-])c1 + OO -> COCC(=O)NO + O=[N+]([O-])c1cccc(O)c1
Broken: N-C in COCC(=O)Nc1cccc([N+](=O)[O-])c1 481.1, O-O in OO 209.5
Formed: N-O in COCC(=O)NO 304.8, C-O in O=[N+]([O-])c1cccc(O)c1 469.2
ΔH = 690.6 - 774.0 = -83.4 kJ/mol

Fc1c[nH]nn1 + [H][H] -> c1c[nH]nn1 + F
Broken: C-F in Fc1c[nH]nn1 539.6, H-H in [H][H] 435.4
Formed: C-H in c1c[nH]nn1 501.9, F-H in F 570.3
ΔH = 975.0 - 1072.2 = -97.2 kJ/mol